## Proton affinities (computed, gas phase, 298.15 K, machine-learned potential, ±2 kJ/mol)

### CC(=O)OCC(=O)N=[N+]=[N-]

ion formed: atom; proton affinity (kJ/mol)
- CC(=O)OCC(=[OH+])N=[N+]=[N-]: O; 840
- CC(=[OH+])OCC(=O)N=[N+]=[N-]: O; 839
- CC(=O)[OH+]CC(=O)N=[N+]=[N-]: O; 767

### C#CC1CC(NC(C)=O)CCC1=O

- C#CC1CC(NC(C)=[OH+])CCC1=O: O; 904

### CSc1cnccc1-c1ccccc1

- CSc1c[nH+]ccc1-c1ccccc1: N; 954
- C[SH+]c1cnccc1-c1ccccc1: S; 846

### CC(=O)OCNCC(N)=O

- CC(=O)OC[NH2+]CC(N)=O: N; 929
- CC(=O)OCNCC(N)=[OH+]: O; 919
- CC(=[OH+])OCNCC(N)=O: O; 882

### CC(=O)Nc1cc(C#N)on1

- CC(=O)Nc1cc(C#N)o[nH+]1: N; 850
- CC(=[OH+])Nc1cc(C#N)on1: O; 817
- CC(=O)Nc1cc(C#[NH+])on1: N; 766

### OC1CNC1Cl

- OC1C[NH2+]C1Cl: N; 886
- [OH2+]C1CNC1Cl: O; 771

### CC(C)CS(=O)(=O)NCC(F)(F)F

- CC(C)CS(=O)(=[OH+])NCC(F)(F)F: O; 801

### COC(=O)c1cc(-c2ccccc2)ccn1

- COC(=O)c1cc(-c2ccccc2)cc[nH+]1: N; 968
- COC(=[OH+])c1cc(-c2ccccc2)ccn1: O; 900